# Reaction energies, computed (gas phase, 298.15 K, ±0.4 kcal/mol)

reaction,type,reaction enthalpy (kcal/mol),Gibbs energy of reaction (kcal/mol)
N=CC=CF + Br -> N=CC(Br)CF,addition of hydrogen bromide to the C=C bond,-11.8,-1.5